Bonds broken and formed (calculated, gas phase, 298.15 K, bond dissociation enthalpies in kJ/mol, ±1.9 kJ/mol)

NC(=O)CON=O + hydrogen fluoride, F -> NC(=O)CF + O=NO
Broken: C-O in NC(=O)CON=O 234, F-H in hydrogen fluoride, F 570
Formed: C-F in NC(=O)CF 455, O-H in O=NO 330
ΔH = 804 - 785 = 19 kJ/mol